Vibrations of CCOc1ccc2cccc([C@H](O)S[C@@H]3CCCSC3)c2c1, C18H22O2S2 (computed, gas phase, harmonic)

Vibrational wavenumbers, cm⁻¹: 22, 29, 39, 52, 70, 87, 90, 122, 155, 172, 183, 191, 197, 224, 262, 294, 298, 314, 324, 337, 353, 354, 381, 409, 422, 438, 465, 470, 480, 521, 544, 551, 559, 646, 659, 688, 709, 723, 744, 759, 765, 788, 801, 818, 839, 843, 846, 855, 870, 881, 899, 941, 946, 961, 967, 977, 991, 1027, 1062, 1078, 1080, 1096, 1098, 1102, 1124, 1126, 1155, 1182, 1192, 1199, 1206, 1222, 1228, 1243, 1254, 1280, 1283, 1292, 1300, 1310, 1323, 1330, 1354, 1369, 1382, 1382, 1399, 1409, 1412, 1422, 1427, 1466, 1470, 1483, 1486, 1493, 1494, 1500, 1512, 1531, 1551, 1631, 1644, 1674, 3021, 3022, 3030, 3033, 3037, 3044, 3049, 3067, 3078, 3102, 3106, 3111, 3113, 3127, 3141, 3175, 3180, 3196, 3207, 3217, 3240, 3819
Zero-point energy: 961 kJ/mol
Entropy at 298.15 K (vibrations below 60 cm^-1 counted as 60): 625.1 J/(mol K)
Rotational constants (GHz): 0.359, 0.155, 0.141